## Reaction thermochemistry, calculated (gas phase, 298.15 K, ±0.03 eV)

reaction: ΔH (eV) | ΔG (eV)
CCNC(=O)OCN(C)C + chlorine (ClCl) → CN(C)COC(=O)NCCCl + hydrogen chloride (Cl): -1.233 | -1.199
CCNC(=O)OCN(C)C + chlorine (ClCl) → CCNC(=O)OC(Cl)N(C)C + hydrogen chloride (Cl): -1.397 | -1.371
CCNC(=O)OCN(C)C + water (O) → ethylamine (CCN) + CN(C)COC(=O)O: 0.402 | 0.344
CCNC(=O)OCN(C)C + water (O) → CCNC(=O)O + CN(C)CO: 0.178 | 0.104
C=C(O)CCC(=O)O + water (O) → O=C(O)CCC(O)CO: -0.224 | 0.288
C=C(O)CCC(=O)O + hydrogen bromide (Br) → CC(O)(Br)CCC(=O)O: -0.813 | -0.321
C=C(O)CCC(=O)O + methane (C) → C=C(O)CCC + formic acid (O=CO): 0.485 | 0.376
C=C(O)CCC(=O)O → C=C(O)CC + carbon dioxide (O=C=O): -0.228 | -0.704
FC(F)(F)c1ncco1 + methane (C) → Cc1ncco1 + fluoroform (FC(F)F): -0.199 | -0.280
FC(F)(F)c1ncco1 + chlorine (ClCl) → FC(F)(F)c1nc(Cl)co1 + hydrogen chloride (Cl): -1.093 | -1.070
FC(F)(F)c1ncco1 + chlorine (ClCl) → FC(F)(F)c1ncc(Cl)o1 + hydrogen chloride (Cl): -1.059 | -1.037
FC(F)(F)c1ncco1 + nitric acid (O[N+](=O)[O-]) → O=[N+]([O-])c1coc(C(F)(F)F)n1 + water (O): -0.954 | -0.899
O=S(=O)(CS)NCS + chlorine (ClCl) → O=S(=O)(CS)NC(S)Cl + hydrogen chloride (Cl): -1.110 | -1.087
O=S(=O)(CS)NCS + chlorine (ClCl) → O=S(=O)(NCS)C(S)Cl + hydrogen chloride (Cl): -0.964 | -0.947
O=S(=O)(NCO)c1cccc(Cl)c1 + chlorine (ClCl) → O=S(=O)(NCO)c1cc(Cl)cc(Cl)c1 + hydrogen chloride (Cl): -1.199 | -1.175
O=S(=O)(NCO)c1cccc(Cl)c1 → O=CNS(=O)(=O)c1cccc(Cl)c1 + hydrogen ([H][H]): 0.497 | 0.104
O=S(=O)(NCO)c1cccc(Cl)c1 + nitric acid (O[N+](=O)[O-]) → O=[N+]([O-])c1cc(Cl)cc(S(=O)(=O)NCO)c1 + water (O): -1.160 | -1.096
O=S(=O)(NCO)c1cccc(Cl)c1 + chlorine (ClCl) → O=S(=O)(NC(O)Cl)c1cccc(Cl)c1 + hydrogen chloride (Cl): -1.235 | -1.213
N#Cc1ccc(C2CSCS2)cc1 + hydrogen peroxide (OO) → N#Cc1ccc(C2CSCS2=O)cc1 + water (O): -2.262 | -2.199
N#Cc1ccc(C2CSCS2)cc1 + chlorine (ClCl) → N#Cc1ccc(C2CSCS2)c(Cl)c1 + hydrogen chloride (Cl): -1.234 | -1.200
N#Cc1ccc(C2CSCS2)cc1 + chlorine (ClCl) → N#Cc1ccc(C2CSC(Cl)S2)cc1 + hydrogen chloride (Cl): -1.221 | -1.197
N#Cc1ccc(C2CSCS2)cc1 + hydrogen peroxide (OO) → N#Cc1ccc(C2CS(=O)CS2)cc1 + water (O): -2.248 | -2.207